Proton affinities, computed (isolated molecules, 298.15 K, ±1.9 kJ/mol)

**OCCC[SiH3]**

ion formed       atom  proton affinity (kJ/mol)
[OH2+]CCC[SiH3]  O     800

**CN(C)C1CCC1Cl**

ion formed         atom  proton affinity (kJ/mol)
C[NH+](C)C1CCC1Cl  N     955

**COC1CCCC(S)O1**

ion formed          atom  proton affinity (kJ/mol)
COC1CCCC(S)[OH+]1   O     841
COC1CCCC([SH2+])O1  S     818

**C1CNC2CC2SC1**

ion formed         atom  proton affinity (kJ/mol)
C1C[NH2+]C2CC2SC1  N     947
C1CNC2CC2[SH+]C1   S     878